Computed electron affinities of radicals (isolated molecules, 298.15 K, ±0.5 kcal/mol):

radical,anion,electron affinity (kcal/mol)
CC(C)(C)CCC[CH]C#N,CC(C)(C)CCC[CH-]C#N,32.8
CC(C)(C)CC[CH]C(N)=O,CC(C)(C)CC[CH-]C(N)=O,35.6
CC(C)(C)CC[CH]C(=O)O,CC(C)(C)CC[CH-]C(=O)O,40.7
CC(C)(C)CC[CH]C=O,CC(C)(C)CC[CH-]C=O,42.4
[CH2]C(=O)OCCC[Si](C)(C)C,[CH2-]C(=O)OCCC[Si](C)(C)C,44.0
[CH2]C(=O)OCCC[N+](=O)[O-],[CH2-]C(=O)OCCC[N+](=O)[O-],49.5
CC(C)(C)CCCC([NH])=O,CC(C)(C)CCCC([NH-])=O,66.2
CC(C)(C)CCCC([O])=O,CC(C)(C)CCCC(=O)[O-],78.5